# Geometry and vibrations of Cc1cnc(CO)nc1, C6H8N2O (computed, gas phase, Å, at the energy minimum)

Vibrational wavenumbers, cm⁻¹: 19, 59, 118, 209, 310, 329, 387, 418, 434, 484, 581, 660, 757, 763, 866, 925, 997, 1013, 1046, 1066, 1075, 1118, 1204, 1259, 1263, 1273, 1317, 1337, 1416, 1424, 1451, 1497, 1500, 1505, 1515, 1606, 1647, 3030, 3046, 3062, 3115, 3133, 3159, 3166, 3730
Zero-point energy: 86.2 kcal/mol
Entropy at 298.15 K (vibrations below 60 cm^-1 counted as 60): 383.4 J/(mol K)
Rotational constants (GHz): 4.862, 1.029, 0.858

17
Cc1cnc(CO)nc1 C6H8N2O
C 1.71 1.43 -1.84
C 0.77 0.72 -0.91
C 1.10 -0.48 -0.29
N 0.28 -1.09 0.56
C -0.89 -0.51 0.81
C -1.81 -1.20 1.77
O -1.25 -2.38 2.29
N -1.32 0.63 0.26
C -0.49 1.23 -0.59
H 1.15 1.99 -2.59
H 2.34 2.13 -1.30
H 2.35 0.72 -2.36
H 2.05 -0.96 -0.49
H -2.04 -0.50 2.58
H -2.75 -1.41 1.26
H -0.39 -2.47 1.87
H -0.83 2.15 -1.03